# Computed conformers (gas phase, atoms numbered as in the SMILES, hydrogens last, ±0.1 kcal/mol)

## CC(=O)CO[C@@]1(Cl)[C@@H]([C@H](O)[C@H]2CSC[C@@H]2[N+](=O)[O-])C[C@@H]1S

conformer: shape | ΔE (kcal/mol)
- 1: C1-C2-C4-O5 -175°; C2-C4-O5-C6 98°; C4-O5-C6-Cl7 75°; C6-C8-C9-O10 52°; C8-C9-O10-H29 -69°; hydrogen bond O10-H···O3 2.02 Å | 0.00
- 2: C1-C2-C4-O5 174°; C2-C4-O5-C6 174°; C4-O5-C6-Cl7 69°; C6-C8-C9-O10 -70°; C8-C9-O10-H29 68°; hydrogen bond O10-H···O5 2.05 Å | 1.73
- 3: C1-C2-C4-O5 4°; C2-C4-O5-C6 177°; C4-O5-C6-Cl7 68°; C6-C8-C9-O10 -70°; C8-C9-O10-H29 58°; hydrogen bond O10-H···O5 2.01 Å | 2.48
- 4: C1-C2-C4-O5 5°; C2-C4-O5-C6 171°; C4-O5-C6-Cl7 68°; C6-C8-C9-O10 -71°; C8-C9-O10-H29 59°; hydrogen bond O10-H···O5 2.03 Å | 2.54
- 5: C1-C2-C4-O5 -2°; C2-C4-O5-C6 166°; C4-O5-C6-Cl7 62°; C6-C8-C9-O10 -66°; C8-C9-O10-H29 65° | 4.55

## CC(=O)CO[C@@H]1C[C@@]1(C#N)C(=O)O

- 1: C1-C2-C4-O5 175°; C2-C4-O5-C6 71°; C4-O5-C6-C7 151°; C7-C8-C11-O12 23°; C8-C11-O13-H22 -179° | 0.00
- 2: C1-C2-C4-O5 177°; C2-C4-O5-C6 69°; C4-O5-C6-C7 150°; C7-C8-C11-O12 -155°; C8-C11-O13-H22 178° | 1.19
- 3: C1-C2-C4-O5 -165°; C2-C4-O5-C6 -63°; C4-O5-C6-C7 -176°; C7-C8-C11-O12 29°; C8-C11-O13-H22 -178° | 2.43
- 4: C1-C2-C4-O5 -167°; C2-C4-O5-C6 -65°; C4-O5-C6-C7 -179°; C7-C8-C11-O12 15°; C8-C11-O13-H22 -5° | 3.68

## CC(=O)CO[C@@H]1C[C@]1(C#N)C(=O)O

- 1: C1-C2-C4-O5 14°; C2-C4-O5-C6 -168°; C4-O5-C6-C7 152°; C7-C8-C11-O12 -16°; C8-C11-O13-H22 -180° | 0.00
- 2: C1-C2-C4-O5 171°; C2-C4-O5-C6 73°; C4-O5-C6-C7 152°; C7-C8-C11-O12 -11°; C8-C11-O13-H22 -179° | 0.64
- 3: C1-C2-C4-O5 177°; C2-C4-O5-C6 71°; C4-O5-C6-C7 154°; C7-C8-C11-O12 178°; C8-C11-O13-H22 -178° | 1.75
- 4: C1-C2-C4-O5 10°; C2-C4-O5-C6 -176°; C4-O5-C6-C7 153°; C7-C8-C11-O12 162°; C8-C11-O13-H22 180° | 2.22
- 5: C1-C2-C4-O5 -179°; C2-C4-O5-C6 -66°; C4-O5-C6-C7 -165°; C7-C8-C11-O12 31°; C8-C11-O13-H22 18°; hydrogen bond O13-H···O3 1.82 Å | 3.08

## CC(=O)CO[C@@H]1SCCC[C@@]1(C)C(=O)NC1CCCC1

- 1: C1-C2-C4-O5 176°; C2-C4-O5-C6 -76°; C4-O5-C6-S7 -73°; C10-C11-C13-O14 162°; C11-C13-N15-C16 -178°; O5 on C6 axial; C12 on C11 equatorial; C13 on C11 axial | 0.00
- 2: C1-C2-C4-O5 -26°; C2-C4-O5-C6 -79°; C4-O5-C6-S7 -65°; C10-C11-C13-O14 -54°; C11-C13-N15-C16 -177°; O5 on C6 axial; C12 on C11 equatorial; C13 on C11 axial | 0.56
- 3: C1-C2-C4-O5 -179°; C2-C4-O5-C6 -161°; C4-O5-C6-S7 -78°; C10-C11-C13-O14 46°; C11-C13-N15-C16 -168°; O5 on C6 equatorial; C12 on C11 axial; C13 on C11 equatorial | 1.49
- 4: C1-C2-C4-O5 -165°; C2-C4-O5-C6 -138°; C4-O5-C6-S7 -66°; C10-C11-C13-O14 -17°; C11-C13-N15-C16 174°; hydrogen bond N15-H···O5 2.18 Å | 3.53
- 5: C1-C2-C4-O5 -163°; C2-C4-O5-C6 57°; C4-O5-C6-S7 -154°; C10-C11-C13-O14 69°; C11-C13-N15-C16 177°; O5 on C6 equatorial; C12 on C11 axial; C13 on C11 equatorial | 3.61

## CC(=O)CO[C@@H]1SCCC[C@]1(C)C(=O)NC1CCCC1

- 1: C1-C2-C4-O5 175°; C2-C4-O5-C6 -72°; C4-O5-C6-S7 -61°; C10-C11-C13-O14 42°; C11-C13-N15-C16 -179°; O5 on C6 axial; C12 on C11 axial; C13 on C11 equatorial; hydrogen bond N15-H···O3 2.02 Å | 0.00
- 2: C1-C2-C4-O5 26°; C2-C4-O5-C6 -151°; C4-O5-C6-S7 -74°; C10-C11-C13-O14 -170°; C11-C13-N15-C16 178°; O5 on C6 axial; C12 on C11 axial; C13 on C11 equatorial | 2.78
- 3: C1-C2-C4-O5 171°; C2-C4-O5-C6 175°; C4-O5-C6-S7 -76°; C10-C11-C13-O14 -176°; C11-C13-N15-C16 -172°; O5 on C6 axial; C12 on C11 axial; C13 on C11 equatorial | 2.84
- 4: C1-C2-C4-O5 174°; C2-C4-O5-C6 -179°; C4-O5-C6-S7 -77°; C10-C11-C13-O14 180°; C11-C13-N15-C16 -171°; O5 on C6 axial; C12 on C11 axial; C13 on C11 equatorial | 3.55
- 5: C1-C2-C4-O5 -159°; C2-C4-O5-C6 99°; C4-O5-C6-S7 -63°; C10-C11-C13-O14 -175°; C11-C13-N15-C16 -178°; O5 on C6 axial; C12 on C11 axial; C13 on C11 equatorial | 3.87

## CC(=O)COc1cc(/C(C)=N/O)ccc1F

- 1: C1-C2-C4-O5 21°; C2-C4-O5-C6 75°; C4-O5-C6-C7 -3°; C7-C8-C9-C10 168°; C9-N11-O12-H26 -180° | 0.00
- 2: C1-C2-C4-O5 -4°; C2-C4-O5-C6 178°; C4-O5-C6-C7 2°; C7-C8-C9-C10 165°; C9-N11-O12-H26 -179° | 0.16
- 3: C1-C2-C4-O5 31°; C2-C4-O5-C6 70°; C4-O5-C6-C7 1°; C7-C8-C9-C10 -21°; C9-N11-O12-H26 -180° | 0.41
- 4: C1-C2-C4-O5 28°; C2-C4-O5-C6 71°; C4-O5-C6-C7 0°; C7-C8-C9-C10 16°; C9-N11-O12-H26 180° | 0.43
- 5: C1-C2-C4-O5 3°; C2-C4-O5-C6 180°; C4-O5-C6-C7 0°; C7-C8-C9-C10 -22°; C9-N11-O12-H26 -180° | 1.00